# Computed conformers (gas phase, atoms numbered as in the SMILES, hydrogens last, machine-learned potential, ±0.4 kJ/mol)

## NC(=O)c1csc(CO)n1

conformer,shape,ΔE (kJ/mol)
1,H11-N1-C2-O3 179°; N1-C2-C4-C5 180°; S6-C7-C8-O9 -164°; C7-C8-O9-H16 -21°; hydrogen bond O9-H···N10 2.16 Å,0.0
2,H11-N1-C2-O3 1°; N1-C2-C4-C5 179°; S6-C7-C8-O9 -18°; C7-C8-O9-H16 166°,1.5
3,H11-N1-C2-O3 2°; N1-C2-C4-C5 179°; S6-C7-C8-O9 -88°; C7-C8-O9-H16 63°,6.2
4,H11-N1-C2-O3 156°; N1-C2-C4-C5 -28°; S6-C7-C8-O9 165°; C7-C8-O9-H16 20°; hydrogen bond O9-H···N10 2.13 Å,24.9

## COCCC(=O)OCC#N

conformer,shape,ΔE (kJ/mol)
1,C1-O2-C3-C4 174°; O2-C3-C4-C5 -66°; C3-C4-C5-O6 -44°; C4-C5-O7-C8 179°; C5-O7-C8-C9 -80°,0.0
2,C1-O2-C3-C4 -174°; O2-C3-C4-C5 66°; C3-C4-C5-O6 42°; C4-C5-O7-C8 -179°; C5-O7-C8-C9 -179°,0.8
3,C1-O2-C3-C4 -176°; O2-C3-C4-C5 58°; C3-C4-C5-O6 -133°; C4-C5-O7-C8 -179°; C5-O7-C8-C9 179°,1.8
4,C1-O2-C3-C4 -179°; O2-C3-C4-C5 -179°; C3-C4-C5-O6 0°; C4-C5-O7-C8 179°; C5-O7-C8-C9 -78°,2.3
5,C1-O2-C3-C4 -177°; O2-C3-C4-C5 58°; C3-C4-C5-O6 -135°; C4-C5-O7-C8 180°; C5-O7-C8-C9 -81°,2.7

## COc1ccc(/C=C/C=N/O)cn1

conformer,shape,ΔE (kJ/mol)
1,C1-O2-C3-C4 -180°; C5-C6-C7-C8 -1°; C7-C8-C9-N10 180°; C9-N10-O11-H22 180°,0.0
2,C1-O2-C3-C4 -180°; C5-C6-C7-C8 -166°; C7-C8-C9-N10 -180°; C9-N10-O11-H22 -180°,3.8
3,C1-O2-C3-C4 180°; C5-C6-C7-C8 7°; C7-C8-C9-N10 16°; C9-N10-O11-H22 -178°,13.8